Calculated forces (kJ/mol/Å, ±0.9) and positions (Å), a distorted molecule. Atoms in the order of the SMILES, hydrogens last

# C=CCC(=O)C[C@H](O)c1ccc(Cl)cc1

Energy above the relaxed shape: 37.0 kJ/mol

Forces:
C1 -2.6 1.0 -0.5
C2 -2.0 0.5 1.4
C3 -1.0 1.0 0.3
C4 2.1 1.9 -0.8
O5 -1.0 -0.3 0.4
C6 -2.3 -1.3 -0.2
C7 -2.5 -0.4 -19.6
O8 -5.5 8.6 -0.5
C9 49.7 1.3 223.0
C10 101.0 -354.8 -530.8
C11 -107.0 197.9 71.7
C12 -20.3 38.2 10.7
Cl13 -1.2 2.4 2.7
C14 1.6 -1.7 0.8
C15 11.5 -1.7 43.5
H16 0.1 -0.1 1.3
H17 2.1 -1.0 -0.8
H18 2.4 -0.5 -1.2
H19 0.6 -0.7 0.4
H20 0.1 0.0 -0.7
H21 0.3 0.0 -0.2
H22 -0.2 1.2 -0.1
H23 -1.0 0.7 -0.7
H24 0.7 -2.7 -1.4
H25 -35.0 124.4 199.0
H26 10.2 -16.7 -2.1
H27 -0.1 -0.4 -1.2
H28 -0.6 3.2 5.5

Positions:
C1 -1.141 -3.287 -2.155
C2 -0.044 -3.490 -1.428
C3 0.011 -3.354 0.068
C4 0.869 -2.156 0.420
O5 2.059 -2.276 0.636
C6 0.178 -0.814 0.440
C7 1.150 0.364 0.455
O8 1.949 0.336 1.618
C9 0.395 1.666 0.408
C10 -0.171 2.161 -0.705
C11 -0.896 3.275 -0.860
C12 -1.083 4.016 0.300
Cl13 -2.000 5.485 0.234
C14 -0.539 3.604 1.508
C15 0.200 2.426 1.557
H16 -1.126 -3.382 -3.231
H17 -2.085 -3.030 -1.690
H18 0.888 -3.745 -1.915
H19 0.468 -4.235 0.516
H20 -0.996 -3.220 0.465
H21 -0.452 -0.773 1.335
H22 -0.494 -0.758 -0.419
H23 1.784 0.296 -0.437
H24 2.428 -0.500 1.580
H25 0.004 1.529 -1.701
H26 -1.319 3.618 -1.792
H27 -0.689 4.200 2.396
H28 0.639 2.099 2.487